## Reaction energies, calculated (isolated molecules, 298.15 K, ±0.7 kcal/mol)

| reaction | ΔH (kcal/mol) |
| --- | --- |
| C=CC(CCl)SC#N + O = C=CC(CO)SC#N + Cl | 3.8 |
| C=COC(C=CS)C1CC1 + [H][H] = C=COC(C=CS)CCC | -35.4 |
| COC(=O)c1ccc2ccc(OC(C)=O)cc2n1 + ClCl = COC(=O)c1nc2cc(OC(C)=O)ccc2cc1Cl + Cl | -23.6 |
| Fc1ccc2ccc(C(F)(F)F)cc2n1 + ClCl = Fc1ccc2c(Cl)cc(C(F)(F)F)cc2n1 + Cl | -28.2 |